## Heats of reaction, calculated (gas phase, 298.15 K, machine-learned potential, ±0.4 kcal/mol)

| reaction | type | ΔH (kcal/mol) |
| --- | --- | --- |
| CCC(=N)N + [H][H] (hydrogen) → CCC(N)N | hydrogenation of the C=N bond | -12.5 |